**Calculated conformers (isolated molecules, atoms numbered as in the SMILES, hydrogens last, from a machine-learned potential, ±0.1 kcal/mol)**

C(=N/[C@@H]1CS[C@H]2OC[C@H]3CCCC[C@]32C1)/c1ccnnc1:

| conformer | shape | energy above the lowest (kcal/mol) |
| --- | --- | --- |
| 1 | C1-N2-C3-C4 -129°; N2-C1-C16-C17 137°; N2 on C3 equatorial; O7 on C6 equatorial; C13 on C14 axial; C9 on C14 equatorial; C8 on C9 axial; C15 on C14 axial; C6 on C14 equatorial | 0.00 |
| 2 | C1-N2-C3-C4 -131°; N2-C1-C16-C17 -42°; N2 on C3 equatorial; O7 on C6 equatorial; C13 on C14 axial; C9 on C14 equatorial; C8 on C9 axial; C15 on C14 axial; C6 on C14 equatorial | 0.08 |
| 3 | C1-N2-C3-C4 -149°; N2-C1-C16-C17 72°; N2 on C3 equatorial; O7 on C6 equatorial; C13 on C14 axial; C9 on C14 equatorial; C8 on C9 axial; C15 on C14 axial; C6 on C14 equatorial | 0.47 |
| 4 | C1-N2-C3-C4 -155°; N2-C1-C16-C17 -117°; N2 on C3 equatorial; O7 on C6 equatorial; C13 on C14 axial; C9 on C14 equatorial; C8 on C9 axial; C15 on C14 axial; C6 on C14 equatorial | 0.73 |

N#CCCOB(O)O:

| conformer | shape | energy above the lowest (kcal/mol) |
| --- | --- | --- |
| 1 | C2-C3-C4-O5 -61°; C3-C4-O5-B6 112°; C4-O5-B6-O7 5°; O5-B6-O7-H13 -178°; O5-B6-O8-H14 3° | 0.00 |
| 2 | C2-C3-C4-O5 180°; C3-C4-O5-B6 180°; C4-O5-B6-O7 180°; O5-B6-O7-H13 0°; O5-B6-O8-H14 180° | 0.03 |
| 3 | C2-C3-C4-O5 -176°; C3-C4-O5-B6 -120°; C4-O5-B6-O7 -179°; O5-B6-O7-H13 1°; O5-B6-O8-H14 -180° | 0.16 |

N#CC[C@@H](Br)Cc1ccc(Cl)cc1:

| conformer | shape | energy above the lowest (kcal/mol) |
| --- | --- | --- |
| 1 | C2-C3-C4-Br5 -70°; C3-C4-C6-C7 59°; C4-C6-C7-C8 75° | 0.00 |
| 2 | C2-C3-C4-Br5 176°; C3-C4-C6-C7 -53°; C4-C6-C7-C8 91° | 0.09 |
| 3 | C2-C3-C4-Br5 173°; C3-C4-C6-C7 172°; C4-C6-C7-C8 99° | 0.72 |
| 4 | C2-C3-C4-Br5 65°; C3-C4-C6-C7 63°; C4-C6-C7-C8 71° | 1.46 |
| 5 | C2-C3-C4-Br5 -69°; C3-C4-C6-C7 172°; C4-C6-C7-C8 102° | 1.53 |